**Deprotonation enthalpies, computed (gas phase, 298.15 K, ±0.02 eV)**

COCC(C=O)Cc1ccc(F)cc1

ion formed: atom | deprotonation enthalpy (eV)
COC[C-](C=O)Cc1ccc(F)cc1: C | 15.129

CC(=O)NCN=CCS

CC(=O)NCN=CC[S-]: S | 14.778
CC(=O)[N-]CN=CCS: N | 15.303
[CH2-]C(=O)NCN=CCS: C | 15.892

CC(=Cc1ncn[nH]1)c1cccc2c(O)cc(C(F)(F)F)cc12

CC(=Cc1ncn[nH]1)c1cccc2c([O-])cc(C(F)(F)F)cc12: O | 14.134
CC(=Cc1ncn[n-]1)c1cccc2c(O)cc(C(F)(F)F)cc12: N | 14.653

C#Cc1cccc2cc(C(C)=O)[nH]c12

C#Cc1cccc2cc(C(C)=O)[n-]c12: N | 14.739
C#Cc1cccc2cc(C([CH2-])=O)[nH]c12: C | 15.380
[C-]#Cc1cccc2cc(C(C)=O)[nH]c12: C | 15.776

NC(=O)CCCON=O

[NH-]C(=O)CCCON=O: N | 15.363
NC(=O)[CH-]CCON=O: C | 15.848

CC(C)C(CO)CN(C)C

CC(C)C(C[O-])CN(C)C: O | 16.263

CC(=O)Nc1ccc(C(N)=O)o1

CC(=O)[N-]c1ccc(C(N)=O)o1: N | 14.462
CC(=O)Nc1ccc(C([NH-])=O)o1: N | 15.344
[CH2-]C(=O)Nc1ccc(C(N)=O)o1: C | 15.533

CSc1ccc2nc(C(N)=O)[nH]c2c1

CSc1ccc2nc(C(N)=O)[n-]c2c1: N | 14.481
CSc1ccc2nc(C([NH-])=O)[nH]c2c1: N | 15.156

C=Cc1cc(CO)oc1N(C)C

C=Cc1cc(C[O-])oc1N(C)C: O | 16.060